## Geometry and vibrations, computed (isolated molecules, Å, at the energy minimum)

### C[Si](C)(CCO)c1ccccc1CNCOc1cccnc1, C17H24N2O2Si

Frequencies (harmonic, cm-1): 24, 31, 48, 63, 66, 78, 87, 103, 126, 140, 146, 152, 167, 179, 199, 207, 214, 223, 247, 258, 260, 291, 296, 348, 360, 413, 417, 423, 455, 478, 511, 515, 538, 595, 614, 621, 660, 678, 697, 699, 721, 729, 750, 763, 768, 795, 798, 819, 837, 847, 851, 859, 892, 912, 945, 947, 961, 966, 974, 978, 992, 993, 1004, 1032, 1062, 1062, 1094, 1098, 1123, 1124, 1143, 1168, 1178, 1195, 1218, 1223, 1230, 1260, 1263, 1282, 1287, 1292, 1295, 1311, 1314, 1352, 1364, 1370, 1395, 1421, 1425, 1444, 1461, 1462, 1466, 1469, 1471, 1478, 1500, 1513, 1514, 1518, 1529, 1530, 1610, 1618, 1634, 1638, 2994, 3024, 3025, 3026, 3026, 3042, 3070, 3091, 3093, 3104, 3108, 3114, 3115, 3129, 3172, 3176, 3180, 3190, 3191, 3194, 3201, 3208, 3526, 3828
Zero-point energy: 241.6 kcal/mol
Entropy at 298.15 K (vibrations below 60 cm^-1 counted as 60): 664.6 J/(mol K)
Rotational constants (GHz): 0.411, 0.197, 0.161

46
C17H24N2O2Si
C 0.6790 1.5204 -0.6134
H 2.0640 0.5607 0.5099
C 1.8864 1.0760 -2.7350
C -1.0103 0.3290 4.2508
H -2.3261 -2.6515 -2.8664
C 0.8151 0.7480 -1.9030
C -0.0156 -1.8020 1.0441
H 2.8665 2.3447 1.7818
H -0.1637 1.1438 -0.0338
O 1.2305 -1.3708 0.5007
C -2.7438 -1.7392 -2.4395
C 0.1152 -0.8813 -3.5261
H 1.3170 -1.0623 -5.2942
H 1.5145 -2.0187 -0.1482
H -3.5426 0.0780 -0.1993
C -1.0099 -2.2041 -0.0348
H 1.9661 3.4761 0.7472
C -0.0210 -0.6129 4.5192
C 1.9655 2.4808 1.1851
N 1.9134 1.5006 0.1633
H -0.2173 -1.4477 5.1788
H -1.4432 2.1453 3.1601
C -0.7158 1.3840 3.4050
H -2.1040 0.6978 0.6030
H 2.4853 0.4747 2.7671
H -0.5688 -1.6509 -3.8589
C -2.5266 0.4409 -0.3688
H -0.6075 -3.0565 -0.5958
Si -1.5549 -0.8874 -1.2698
C 1.4848 0.4684 3.1762
N 1.2013 -0.5497 3.9943
H 2.9150 0.7022 -4.5791
O 0.8101 2.5346 2.0575
C -0.0984 -0.2509 -2.2874
H -3.0361 -1.0851 -3.2621
C 2.0772 0.4344 -3.9502
C 0.5622 1.4667 2.8548
H -2.5944 1.3568 -0.9572
H -1.9905 0.2333 4.6953
H -1.9173 -2.5780 0.4537
H 0.1552 -2.6232 1.7447
H 2.5827 1.8354 -2.4053
C 1.1840 -0.5522 -4.3500
H 0.4537 2.5666 -0.8422
H -3.6486 -2.0174 -1.8958
H -0.3883 -0.9574 1.6239

### C[C@H](CS)c1ccnnc1, C7H10N2S

Frequencies (harmonic, cm-1): 35, 65, 143, 193, 203, 230, 254, 284, 361, 378, 440, 554, 569, 676, 727, 773, 785, 814, 868, 928, 954, 981, 994, 1001, 1057, 1073, 1088, 1121, 1130, 1179, 1217, 1247, 1286, 1316, 1348, 1362, 1413, 1420, 1473, 1484, 1505, 1506, 1598, 1635, 2702, 3040, 3050, 3060, 3112, 3118, 3124, 3175, 3186, 3201
Zero-point energy: 100.7 kcal/mol
Entropy at 298.15 K (vibrations below 60 cm^-1 counted as 60): 413.4 J/(mol K)
Rotational constants (GHz): 1.721, 0.797, 0.668

20
C7H10N2S
C -0.0757 -0.1203 -0.5064
H 0.4917 2.7189 1.3693
C -0.8253 -1.3535 -2.3910
H 2.0358 -0.4954 -0.1950
H -0.1297 0.8015 2.8088
H -2.1089 -0.0876 -1.2057
H 0.4882 2.5621 -0.3907
H 1.7146 1.7348 0.5665
C -1.1087 -0.4734 -1.3480
H -1.2915 1.1507 0.6576
H -0.7793 -2.0584 1.3594
C 0.6659 2.0307 0.5429
H 1.0171 -0.2820 2.0382
N 1.3828 -1.5460 -1.8045
C -0.0037 0.0959 1.9879
S -1.1650 -1.2460 2.3500
H -1.5939 -1.6653 -3.0845
N 0.3761 -1.8754 -2.6163
C -0.2528 0.8143 0.6604
C 1.1622 -0.7056 -0.7992

### C=C[C@H](OC(C)=O)S/C=C/C, C8H12O2S

Frequencies (harmonic, cm-1): 26, 52, 54, 67, 91, 96, 120, 185, 198, 221, 255, 294, 327, 375, 427, 445, 562, 598, 625, 646, 773, 806, 843, 921, 948, 952, 958, 978, 1014, 1023, 1044, 1066, 1071, 1118, 1132, 1250, 1267, 1281, 1320, 1324, 1364, 1411, 1417, 1450, 1480, 1487, 1488, 1496, 1675, 1695, 1802, 3034, 3066, 3093, 3096, 3124, 3142, 3155, 3162, 3163, 3182, 3182, 3259
Zero-point energy: 116.0 kcal/mol
Entropy at 298.15 K (vibrations below 60 cm^-1 counted as 60): 491.9 J/(mol K)
Rotational constants (GHz): 1.186, 0.693, 0.488

23
C8H12O2S
H 3.3964 -3.2587 -0.6088
H 1.2318 -1.2817 1.2646
O 0.9107 1.4802 1.0437
H -0.7339 0.1591 1.7314
O -0.9538 0.9853 -0.1344
H -3.2985 1.5773 -0.2662
C -3.6316 0.8889 0.4956
C 0.2089 1.6442 0.0810
C -2.7822 0.0672 1.1058
H 1.1296 -2.4353 -1.5704
H 3.4335 -1.8172 0.4113
H -4.6797 0.8817 0.7541
H 1.3940 3.1414 -0.8415
H 3.5697 -1.6755 -1.3456
H 0.5760 2.0319 -1.9716
C 3.0794 -2.2176 -0.5366
H -0.3545 3.2813 -1.1576
S -0.9385 -1.6694 0.2158
C 1.5929 -2.1058 -0.6469
C -1.3167 -0.0045 0.8263
C 0.4810 2.5939 -1.0448
C 0.8136 -1.6419 0.3319
H -3.1280 -0.6249 1.8628